## Conformers, computed (gas phase, atoms numbered as in the SMILES, hydrogens last, machine-learned potential, ±0.1 kcal/mol)

### C#C[C@@H]1C[C@@H]2C[C@H](P(C)C)O[C@@H](OCC(=O)O)NC[C@H]2C1

conformer: shape | relative energy (kcal/mol)
1: C6-C7-P8-C9 -37°; O11-C12-O13-C14 -64°; C12-O13-C14-C15 167°; O13-C14-C15-O16 -5°; C14-C15-O17-H39 178° | 0.00
2: C6-C7-P8-C9 71°; O11-C12-O13-C14 -81°; C12-O13-C14-C15 -83°; O13-C14-C15-O16 -176°; C14-C15-O17-H39 180° | 0.18
3: C6-C7-P8-C9 -175°; O11-C12-O13-C14 -78°; C12-O13-C14-C15 166°; O13-C14-C15-O16 0°; C14-C15-O17-H39 -180° | 0.26
4: C6-C7-P8-C9 70°; O11-C12-O13-C14 -73°; C12-O13-C14-C15 168°; O13-C14-C15-O16 -179°; C14-C15-O17-H39 -2°; hydrogen bond O17-H···O13 1.93 Å | 0.60

### C#C[C@@H]1C[C@H]2CN[C@H](OCC(=O)O)O[C@@H](P(C)C)C[C@H]2C1

1: N7-C8-O9-C10 150°; C8-O9-C10-C11 -78°; O9-C10-C11-O12 7°; C10-C11-O13-H33 -179°; O14-C15-P16-C17 54° | 0.00
2: N7-C8-O9-C10 154°; C8-O9-C10-C11 -79°; O9-C10-C11-O12 7°; C10-C11-O13-H33 -179°; O14-C15-P16-C17 -64° | 0.56
3: N7-C8-O9-C10 174°; C8-O9-C10-C11 170°; O9-C10-C11-O12 171°; C10-C11-O13-H33 2°; O14-C15-P16-C17 -179°; hydrogen bond O13-H···O9 1.92 Å | 1.80
4: N7-C8-O9-C10 162°; C8-O9-C10-C11 163°; O9-C10-C11-O12 -5°; C10-C11-O13-H33 179°; O14-C15-P16-C17 -64° | 2.66
5: N7-C8-O9-C10 174°; C8-O9-C10-C11 -167°; O9-C10-C11-O12 -178°; C10-C11-O13-H33 0°; O14-C15-P16-C17 -167°; hydrogen bond O13-H···O9 1.92 Å | 3.19

### O=C1O[C@@H](C(F)(F)F)C[C@@H]1C1CC1

1: O3-C4-C5-F6 -57°; C9-C10-C11-C12 87° | 0.00
2: O3-C4-C5-F6 61°; C9-C10-C11-C12 -159° | 0.38
3: O3-C4-C5-F6 178°; C9-C10-C11-C12 92° | 0.92
4: O3-C4-C5-F6 -62°; C9-C10-C11-C12 48° | 1.42